Bonds broken and formed (calculated, isolated molecules, 298.15 K, bond dissociation enthalpies in kJ/mol, from a machine-learned potential, ±2 kJ/mol):

COCC(=O)NCCO + N -> COCN + O=CNCCO: ΔH 46 kJ/mol
  broken: C-C in COCC(=O)NCCO 362, N-H in N 449
  formed: C-N in COCN 368, C-H in O=CNCCO 397

CS(=O)(=O)c1ccc2cccnc2c1 + OO -> CS(=O)(=O)c1ccc2ccc(O)nc2c1 + O: ΔH -324 kJ/mol
  broken: C-H in CS(=O)(=O)c1ccc2cccnc2c1 446, O-O in OO 210
  formed: C-O in CS(=O)(=O)c1ccc2ccc(O)nc2c1 484, H-O in O 496